Electron affinities of radicals (computed, gas phase, 298.15 K, ±0.5 kcal/mol)

radical: anion | electron affinity (kcal/mol)
[NH]c1cccc(C(=O)OCF)c1: [NH-]c1cccc(C(=O)OCF)c1 | 47.7
[NH]c1cccc(C(=O)OCO)c1: [NH-]c1cccc(C(=O)OCO)c1 | 47.1
[NH]c1cccc(C(=O)OC[N+](=O)[O-])c1: [NH-]c1cccc(C(=O)OC[N+](=O)[O-])c1 | 51.0